Conformers of NC(O)(O)[C@]1([C@H](O)S(N)(=O)=O)CC[C@@H](S)CN1 (calculated, gas phase, atoms numbered as in the SMILES, hydrogens last, from a machine-learned potential, ±0.1 kcal/mol)

| conformer | shape | relative energy (kcal/mol) |
| --- | --- | --- |
| 1 | H18-N1-C2-O3 35°; N1-C2-O3-H20 165°; N1-C2-O4-H21 -37°; N1-C2-C5-C6 -163°; C2-C5-C6-O7 62°; hydrogen bond N1-H···N17 2.25 Å; hydrogen bond O3-H···O10 1.85 Å; hydrogen bond O7-H···O4 1.76 Å | 0.00 |
| 2 | H18-N1-C2-O3 66°; N1-C2-O3-H20 36°; N1-C2-O4-H21 -35°; N1-C2-C5-C6 -78°; C2-C5-C6-O7 178°; C2 on C5 axial; C6 on C5 equatorial; S15 on C14 axial; hydrogen bond N1-H···O11 1.95 Å; hydrogen bond O7-H···O10 2.15 Å; hydrogen bond N9-H···N17 2.24 Å; hydrogen bond N17-H···O7 2.19 Å | 0.24 |
| 3 | H18-N1-C2-O3 -73°; N1-C2-O3-H20 -77°; N1-C2-O4-H21 152°; N1-C2-C5-C6 -57°; C2-C5-C6-O7 63°; hydrogen bond O3-H···N17 2.25 Å; hydrogen bond O4-H···O10 2.05 Å; hydrogen bond O7-H···N1 1.85 Å; hydrogen bond N9-H···O4 2.17 Å; hydrogen bond N17-H···O7 2.28 Å | 0.37 |
| 4 | H18-N1-C2-O3 -83°; N1-C2-O3-H20 -160°; N1-C2-O4-H21 -103°; N1-C2-C5-C6 50°; C2-C5-C6-O7 -180°; hydrogen bond O3-H···N17 1.97 Å; hydrogen bond O7-H···O10 2.16 Å; hydrogen bond N9-H···O3 2.17 Å | 2.04 |
| 5 | H18-N1-C2-O3 155°; N1-C2-O3-H20 -162°; N1-C2-O4-H21 66°; N1-C2-C5-C6 170°; C2-C5-C6-O7 171°; hydrogen bond O3-H···O10 1.81 Å; hydrogen bond O7-H···N17 2.06 Å | 4.28 |